## Reaction enthalpies from bond strengths (calculated, gas phase, 298.15 K, bond dissociation enthalpies in kJ/mol, from a machine-learned potential, ±2 kJ/mol)

CC(CCO)CCO + C (methane) → CO (methanol) + CCC(C)CCO: ΔH 27.6 kJ/mol
  broken: O-C in CC(CCO)CCO 394.7, C-H in C (methane) 438.0
  formed: O-C in CO (methanol) 384.1, C-H in CCC(C)CCO 421.0

CC(CCO)C[N+](=O)[O-] + Br (hydrogen bromide) → OCBr + CC(C)C[N+](=O)[O-]: ΔH 13.7 kJ/mol
  broken: C-C in CC(CCO)C[N+](=O)[O-] 363.9, Br-H in Br (hydrogen bromide) 364.7
  formed: C-Br in OCBr 287.5, C-H in CC(C)C[N+](=O)[O-] 427.4